Computed conformers (isolated molecules, atoms numbered as in the SMILES, hydrogens last, from a machine-learned potential, ±0.1 kcal/mol):

**CS(=O)(=O)[C@@H]1CSCC[C@H](OC(=O)c2cocn2)C1**

conformer,shape,relative energy (kcal/mol)
1,C1-S2-C5-C6 -162°; C9-C10-O11-C12 164°; C10-O11-C12-O13 2°; O11-C12-C14-C15 1°,0.00
2,C1-S2-C5-C6 65°; C9-C10-O11-C12 83°; C10-O11-C12-O13 0°; O11-C12-C14-C15 -179°,0.99
3,C1-S2-C5-C6 -165°; C9-C10-O11-C12 157°; C10-O11-C12-O13 0°; O11-C12-C14-C15 -180°,1.06
4,C1-S2-C5-C6 -165°; C9-C10-O11-C12 157°; C10-O11-C12-O13 0°; O11-C12-C14-C15 -1°,1.37
5,C1-S2-C5-C6 62°; C9-C10-O11-C12 158°; C10-O11-C12-O13 -2°; O11-C12-C14-C15 -5°,1.55

**CS(=O)(=O)[C@@H]1CSCC[C@@H]1S(=O)(=O)Nc1ccccc1**

conformer,shape,relative energy (kcal/mol)
1,C1-S2-C5-C6 88°; C9-C10-S11-O12 -58°; C10-S11-N14-C15 -55°; S11-N14-C15-C16 -45°; S2 on C5 axial; S11 on C10 equatorial; hydrogen bond N14-H···O4 1.98 Å,0.00
2,C1-S2-C5-C6 -43°; C9-C10-S11-O12 57°; C10-S11-N14-C15 73°; S11-N14-C15-C16 55°; S2 on C5 axial; S11 on C10 equatorial; hydrogen bond N14-H···O4 2.04 Å,3.52
3,C1-S2-C5-C6 75°; C9-C10-S11-O12 67°; C10-S11-N14-C15 -53°; S11-N14-C15-C16 128°; hydrogen bond N14-H···O3 1.94 Å,4.58
4,C1-S2-C5-C6 179°; C9-C10-S11-O12 21°; C10-S11-N14-C15 152°; S11-N14-C15-C16 -67°; S2 on C5 equatorial; S11 on C10 axial; hydrogen bond N14-H···O4 1.95 Å,5.32

**CS(=O)(=O)[C@@H]1Cc2c(S(N)(=O)=O)cn(CCn3ccnc3)c2S1**

conformer,shape,relative energy (kcal/mol)
1,C1-S2-C5-C6 57°; C7-C8-S9-N10 -152°; C8-S9-N10-H30 -154°; C13-N14-C15-C16 -80°; N14-C15-C16-N17 59°; hydrogen bond N10-H···N20 2.27 Å,0.00
2,C1-S2-C5-C6 59°; C7-C8-S9-N10 63°; C8-S9-N10-H30 100°; C13-N14-C15-C16 77°; N14-C15-C16-N17 59°,1.11
3,C1-S2-C5-C6 178°; C7-C8-S9-N10 -75°; C8-S9-N10-H30 -63°; C13-N14-C15-C16 80°; N14-C15-C16-N17 62°,2.02
4,C1-S2-C5-C6 60°; C7-C8-S9-N10 167°; C8-S9-N10-H30 136°; C13-N14-C15-C16 89°; N14-C15-C16-N17 -52°,2.21
5,C1-S2-C5-C6 39°; C7-C8-S9-N10 -162°; C8-S9-N10-H30 101°; C13-N14-C15-C16 -122°; N14-C15-C16-N17 54°,2.91

**CS(=O)(=O)[C@@H]1Cc2ccccc21**

conformer,shape,relative energy (kcal/mol)
1,C1-S2-C5-C6 56°,0.00
2,C1-S2-C5-C6 165°,0.72
3,C1-S2-C5-C6 -76°,0.82

**CS(=O)(=O)[C@@H]1Cc2ccccc2[C@H](Cl)C1**

conformer,shape,relative energy (kcal/mol)
1,C1-S2-C5-C6 -173°,0.00
2,C1-S2-C5-C6 70°,0.09
3,C1-S2-C5-C6 61°,1.33
4,C1-S2-C5-C6 -171°,2.04
5,C1-S2-C5-C6 -62°,2.16

**CS(=O)(=O)[C@@H]1Cc2ccccc2O1**

conformer,shape,relative energy (kcal/mol)
1,C1-S2-C5-C6 171°,0.00
2,C1-S2-C5-C6 66°,0.67
3,C1-S2-C5-C6 -71°,4.32